Tautomers, computed (isolated molecules, 298.15 K, ±0.018 eV)

| tautomer A | tautomer B | ΔH (A to B) (eV) | ΔG (A to B) (eV) |
| --- | --- | --- | --- |
| CCNC(O)=C(N)OC | CCNC(=O)C(N)OC | -1.165 | -1.170 |
| CCNC(O)C(=N)OC | CCNC(=O)C(N)OC | -0.591 | -0.618 |
| CCN=C(O)C(N)OC | CCNC(=O)C(N)OC | -0.592 | -0.630 |